**Geometry and vibrations (calculated, isolated molecules, Å, at the energy minimum)**

O=C(O)NCN(CCO)c1cccc2c1CCCCC2, C15H22N2O3

Vibrational wavenumbers, cm⁻¹: 23, 32, 42, 60, 73, 92, 108, 123, 131, 151, 199, 224, 251, 274, 306, 313, 345, 351, 378, 410, 430, 448, 471, 476, 496, 513, 538, 543, 552, 563, 584, 654, 663, 684, 762, 784, 791, 802, 816, 843, 850, 894, 902, 910, 919, 929, 949, 981, 988, 998, 1041, 1066, 1090, 1095, 1107, 1111, 1119, 1144, 1154, 1168, 1180, 1185, 1200, 1212, 1218, 1231, 1236, 1263, 1275, 1288, 1298, 1310, 1331, 1340, 1360, 1370, 1373, 1374, 1381, 1386, 1398, 1402, 1436, 1447, 1484, 1487, 1487, 1487, 1495, 1499, 1502, 1507, 1510, 1520, 1570, 1629, 1640, 1817, 2980, 2995, 3002, 3011, 3019, 3021, 3025, 3033, 3065, 3072, 3079, 3079, 3081, 3098, 3117, 3123, 3171, 3178, 3199, 3645, 3776, 3814
Zero-point energy: 227.9 kcal/mol
Entropy at 298.15 K (vibrations below 60 cm^-1 counted as 60): 587.2 J/(mol K)
Rotational constants (GHz): 0.401, 0.281, 0.262

42
O=C(O)NCN(CCO)c1cccc2c1CCCCC2 C15H22N2O3
C 0.196 -0.183 0.645
C 0.191 3.409 -0.769
C 1.690 -1.467 2.054
C 0.460 -0.849 1.857
H 1.080 0.322 -3.649
C -2.827 -0.988 1.687
O -0.092 4.041 0.395
C -1.821 -1.748 2.544
C 2.673 -1.440 1.071
C -2.310 -0.508 0.336
N 1.338 2.694 -0.658
H -1.087 1.066 -0.487
C 1.702 1.759 -1.685
H -0.126 -1.376 3.819
C 2.419 -0.788 -0.124
H 3.178 -0.763 -0.896
H 1.709 2.571 0.268
C -0.003 -1.332 -2.858
N 0.946 0.515 -1.593
C 1.128 -0.328 -2.774
H 0.018 -1.986 -1.978
H -2.016 -1.359 -0.282
O -0.490 3.505 -1.762
C -0.586 -0.930 2.937
H -1.331 1.186 1.240
H -3.177 -0.119 2.254
O -1.251 -0.679 -2.970
H -3.132 -0.018 -0.189
C -1.138 0.480 0.427
C 1.187 -0.168 -0.346
H -0.905 0.076 3.227
H 0.118 -1.955 -3.744
H 1.880 -1.976 2.990
H -2.326 -2.072 3.456
H 2.783 1.592 -1.608
H 2.095 -0.848 -2.790
H -1.497 -2.654 2.025
H -3.701 -1.622 1.524
H -1.193 0.098 -2.404
H 1.480 2.212 -2.648
H -0.889 4.552 0.221
H 3.626 -1.923 1.238

O=C(O)NS(=O)(=O)c1nnn(C(F)(F)Br)n1, C3H2BrF2N5O4S

Vibrational wavenumbers, cm⁻¹: 12, 24, 50, 66, 76, 116, 142, 152, 222, 252, 291, 310, 344, 349, 362, 373, 414, 453, 479, 532, 547, 567, 633, 664, 673, 695, 753, 781, 911, 927, 1020, 1035, 1071, 1161, 1164, 1203, 1219, 1241, 1280, 1330, 1349, 1393, 1453, 1491, 1496, 1840, 3612, 3799
Zero-point energy: 57.7 kcal/mol
Entropy at 298.15 K (vibrations below 60 cm^-1 counted as 60): 522.8 J/(mol K)
Rotational constants (GHz): 0.712, 0.206, 0.188

18
O=C(O)NS(=O)(=O)c1nnn(C(F)(F)Br)n1 C3H2BrF2N5O4S
C -1.341 -2.871 -1.419
F -2.527 -2.644 -1.953
O 0.615 0.440 2.274
S -0.535 1.958 -0.017
C 1.259 1.357 1.850
N 0.625 -1.417 -1.380
H 2.708 1.121 2.989
C -0.329 0.303 -0.593
H 1.552 2.762 0.355
N -1.325 -0.553 -0.701
Br -1.538 -3.818 0.237
N 0.862 -0.197 -1.000
O -0.427 2.834 -1.128
N 0.863 2.189 0.816
O -1.640 1.962 0.859
F -0.604 -3.571 -2.261
O 2.468 1.735 2.285
N -0.685 -1.591 -1.214

O=C(O)NS(=O)(=O)c1nnnn1/C=N\O, C3H4N6O5S

Vibrational wavenumbers, cm⁻¹: 41, 56, 77, 88, 124, 150, 156, 173, 230, 271, 345, 350, 356, 374, 408, 442, 497, 550, 554, 578, 608, 641, 673, 707, 730, 780, 835, 886, 915, 983, 1000, 1033, 1084, 1135, 1163, 1209, 1250, 1299, 1330, 1334, 1396, 1450, 1463, 1491, 1496, 1703, 1844, 3263, 3605, 3799, 3834
Zero-point energy: 72.6 kcal/mol
Entropy at 298.15 K (vibrations below 60 cm^-1 counted as 60): 487.6 J/(mol K)
Rotational constants (GHz): 0.893, 0.508, 0.408

19
O=C(O)NS(=O)(=O)c1nnnn1/C=N\O C3H4N6O5S
O 1.339 1.844 -0.986
N -1.060 -0.920 -0.944
O 2.389 -0.304 2.951
H -3.167 -0.845 -0.713
H 2.598 0.893 0.928
O 0.203 -0.509 2.415
N 0.307 -2.540 -0.985
C -2.326 -0.313 -1.123
N -0.928 -2.246 -1.182
N -2.526 0.760 -1.773
H 2.123 -0.920 3.643
O -1.353 1.280 -2.281
N 1.014 -1.445 -0.606
H -1.630 2.111 -2.676
C 1.296 -0.061 2.218
C 0.156 -0.457 -0.596
O -0.621 1.702 0.544
S 0.561 1.166 -0.015
N 1.626 0.801 1.181

O=C(O)NS(=O)(=O)c1nnns1, C2H2N4O4S2

Vibrational wavenumbers, cm⁻¹: 29, 52, 76, 141, 150, 173, 276, 324, 342, 373, 406, 483, 536, 551, 584, 600, 648, 662, 683, 746, 781, 912, 926, 1032, 1033, 1143, 1167, 1230, 1246, 1329, 1420, 1448, 1494, 1839, 3606, 3798
Zero-point energy: 46.1 kcal/mol
Entropy at 298.15 K (vibrations below 60 cm^-1 counted as 60): 438.5 J/(mol K)
Rotational constants (GHz): 1.134, 0.640, 0.536

14
O=C(O)NS(=O)(=O)c1nnns1 C2H2N4O4S2
H 2.044 -1.971 1.999
O 1.088 0.106 1.609
O -1.791 0.984 1.190
O 1.199 -2.153 1.572
N 0.353 0.355 -1.827
N 1.046 2.459 -2.078
H -0.770 -2.052 0.255
N -0.585 -1.161 0.691
C -0.348 0.958 -0.904
S -1.487 0.093 0.134
S -0.038 2.613 -0.818
N 1.141 1.245 -2.478
O -2.482 -0.511 -0.673
C 0.630 -0.965 1.330

O=C(O)Nc1[nH]nnc1C(F)(F)F, C4H3F3N4O2

Vibrational wavenumbers, cm⁻¹: 23, 73, 94, 118, 148, 216, 283, 306, 362, 425, 426, 484, 507, 556, 579, 594, 652, 665, 733, 751, 760, 784, 848, 1013, 1030, 1056, 1112, 1166, 1193, 1214, 1264, 1275, 1340, 1377, 1403, 1554, 1565, 1699, 1806, 3623, 3648, 3809
Zero-point energy: 60.8 kcal/mol
Entropy at 298.15 K (vibrations below 60 cm^-1 counted as 60): 435.1 J/(mol K)
Rotational constants (GHz): 1.352, 0.552, 0.420

16
O=C(O)Nc1[nH]nnc1C(F)(F)F C4H3F3N4O2
F -3.068 1.303 0.749
N 0.713 0.324 -0.714
H 3.026 0.201 -2.671
O 2.319 0.661 -2.206
H 0.507 1.298 -0.856
C -1.130 0.004 0.967
H 0.799 -2.290 0.083
O 2.072 -1.404 -1.328
N -1.546 -1.074 1.684
C -1.782 1.330 1.085
N -0.804 -2.091 1.389
N 0.102 -1.678 0.476
C 1.735 -0.246 -1.411
F -1.171 2.207 0.255
F -1.703 1.834 2.313
C -0.066 -0.377 0.184